Conformers of C=CO[C@H](/C=C/C(C)C)CCO, calculated (isolated molecules, atoms numbered as in the SMILES, hydrogens last, ±0.4 kJ/mol)

conformer,shape,energy above the lowest (kJ/mol)
1,C1-C2-O3-C4 7°; C2-O3-C4-C5 -79°; O3-C4-C5-C6 -10°; C5-C6-C7-C8 -4°; O3-C4-C10-C11 57°,0.00
2,C1-C2-O3-C4 7°; C2-O3-C4-C5 -82°; O3-C4-C5-C6 -3°; C5-C6-C7-C8 -119°; O3-C4-C10-C11 62°,1.41
3,C1-C2-O3-C4 7°; C2-O3-C4-C5 -81°; O3-C4-C5-C6 -7°; C5-C6-C7-C8 -121°; O3-C4-C10-C11 -66°,1.43
4,C1-C2-O3-C4 173°; C2-O3-C4-C5 -74°; O3-C4-C5-C6 -11°; C5-C6-C7-C8 -124°; O3-C4-C10-C11 57°,2.13
5,C1-C2-O3-C4 -1°; C2-O3-C4-C5 -155°; O3-C4-C5-C6 3°; C5-C6-C7-C8 118°; O3-C4-C10-C11 64°,3.36